Computed heats of reaction (gas phase, 298.15 K, machine-learned potential, ±0.03 eV)

| reaction | ΔH (eV) |
| --- | --- |
| Sc1ccc2ccc(Cl)cc2n1 + ClCl → Sc1nc2cc(Cl)ccc2cc1Cl + Cl | -1.208 |